**Dissociation curves, computed (gas phase, molecules kept rigid in the shapes that they have in contact, zero with the same shapes far apart, from a machine-learned potential, ±0.4 kJ/mol)**

CC(=N)OCN and formamide, NC=O, N···H

{"distance_angstrom": 1.56, "energy_kj_per_mol": -21}
{"distance_angstrom": 1.76, "energy_kj_per_mol": -39}
{"distance_angstrom": 1.96, "energy_kj_per_mol": -43}
{"distance_angstrom": 2.16, "energy_kj_per_mol": -41}
{"distance_angstrom": 2.36, "energy_kj_per_mol": -36}
{"distance_angstrom": 2.66, "energy_kj_per_mol": -28}
{"distance_angstrom": 2.96, "energy_kj_per_mol": -20}
{"distance_angstrom": 3.46, "energy_kj_per_mol": -12}
{"distance_angstrom": 3.96, "energy_kj_per_mol": -7}
{"distance_angstrom": 4.96, "energy_kj_per_mol": -3}
{"distance_angstrom": 5.96, "energy_kj_per_mol": -1}
{"distance_angstrom": 7.96, "energy_kj_per_mol": 0}

chloroform, ClC(Cl)Cl and isobutane, CC(C)C, Cl···C

{"distance_angstrom": 3.54, "energy_kj_per_mol": -5}
{"distance_angstrom": 3.74, "energy_kj_per_mol": -10}
{"distance_angstrom": 3.94, "energy_kj_per_mol": -11}
{"distance_angstrom": 4.14, "energy_kj_per_mol": -11}
{"distance_angstrom": 4.34, "energy_kj_per_mol": -9}
{"distance_angstrom": 4.64, "energy_kj_per_mol": -7}
{"distance_angstrom": 4.94, "energy_kj_per_mol": -5}
{"distance_angstrom": 5.44, "energy_kj_per_mol": -3}
{"distance_angstrom": 5.94, "energy_kj_per_mol": -2}
{"distance_angstrom": 6.94, "energy_kj_per_mol": -1}
{"distance_angstrom": 7.94, "energy_kj_per_mol": 0}
{"distance_angstrom": 9.94, "energy_kj_per_mol": 0}

F/C=C/P and acetone, CC(C)=O, P···O

{"distance_angstrom": 3.09, "energy_kj_per_mol": -12}
{"distance_angstrom": 3.29, "energy_kj_per_mol": -17}
{"distance_angstrom": 3.49, "energy_kj_per_mol": -19}
{"distance_angstrom": 3.69, "energy_kj_per_mol": -18}
{"distance_angstrom": 3.89, "energy_kj_per_mol": -16}
{"distance_angstrom": 4.19, "energy_kj_per_mol": -13}
{"distance_angstrom": 4.49, "energy_kj_per_mol": -10}
{"distance_angstrom": 4.99, "energy_kj_per_mol": -7}
{"distance_angstrom": 5.49, "energy_kj_per_mol": -5}
{"distance_angstrom": 6.49, "energy_kj_per_mol": -2}
{"distance_angstrom": 7.49, "energy_kj_per_mol": -1}
{"distance_angstrom": 9.49, "energy_kj_per_mol": -1}

CC[C@@H](C)C#N and water, O, C···O

{"distance_angstrom": 2.68, "energy_kj_per_mol": -12}
{"distance_angstrom": 2.88, "energy_kj_per_mol": -22}
{"distance_angstrom": 3.08, "energy_kj_per_mol": -24}
{"distance_angstrom": 3.28, "energy_kj_per_mol": -23}
{"distance_angstrom": 3.48, "energy_kj_per_mol": -20}
{"distance_angstrom": 3.78, "energy_kj_per_mol": -16}
{"distance_angstrom": 4.08, "energy_kj_per_mol": -12}
{"distance_angstrom": 4.58, "energy_kj_per_mol": -8}
{"distance_angstrom": 5.08, "energy_kj_per_mol": -5}
{"distance_angstrom": 6.08, "energy_kj_per_mol": -3}
{"distance_angstrom": 7.08, "energy_kj_per_mol": -2}
{"distance_angstrom": 9.08, "energy_kj_per_mol": -1}

O/C=C/CO and c1cnc[nH]1, H···N

{"distance_angstrom": 1.50, "energy_kj_per_mol": -16}
{"distance_angstrom": 1.70, "energy_kj_per_mol": -38}
{"distance_angstrom": 1.90, "energy_kj_per_mol": -43}
{"distance_angstrom": 2.10, "energy_kj_per_mol": -40}
{"distance_angstrom": 2.30, "energy_kj_per_mol": -35}
{"distance_angstrom": 2.60, "energy_kj_per_mol": -27}
{"distance_angstrom": 2.90, "energy_kj_per_mol": -20}
{"distance_angstrom": 3.40, "energy_kj_per_mol": -12}
{"distance_angstrom": 3.90, "energy_kj_per_mol": -8}
{"distance_angstrom": 4.90, "energy_kj_per_mol": -3}
{"distance_angstrom": 5.90, "energy_kj_per_mol": -2}
{"distance_angstrom": 7.90, "energy_kj_per_mol": -1}

C=C(C)CBr and acetonitrile, CC#N, Br···C

{"distance_angstrom": 3.25, "energy_kj_per_mol": -13}
{"distance_angstrom": 3.45, "energy_kj_per_mol": -20}
{"distance_angstrom": 3.65, "energy_kj_per_mol": -21}
{"distance_angstrom": 3.85, "energy_kj_per_mol": -20}
{"distance_angstrom": 4.05, "energy_kj_per_mol": -18}
{"distance_angstrom": 4.35, "energy_kj_per_mol": -15}
{"distance_angstrom": 4.65, "energy_kj_per_mol": -12}
{"distance_angstrom": 5.15, "energy_kj_per_mol": -8}
{"distance_angstrom": 5.65, "energy_kj_per_mol": -6}
{"distance_angstrom": 6.65, "energy_kj_per_mol": -3}
{"distance_angstrom": 7.65, "energy_kj_per_mol": -2}
{"distance_angstrom": 9.65, "energy_kj_per_mol": -1}